Proton affinities (calculated, isolated molecules, 298.15 K, from a machine-learned potential, ±1.9 kJ/mol):

ON=CC1CCNO1:

ion formed: atom, proton affinity (kJ/mol)
ON=CC1CC[NH2+]O1: N, 914
O[NH+]=CC1CCNO1: N, 903
ON=CC1CCN[OH+]1: O, 839

ON=CC1CCOC1:

ON=CC1CC[OH+]C1: O, 861

ON=CC1CNCOC1:

ON=CC1C[NH2+]COC1: N, 940
ON=CC1CNC[OH+]C1: O, 876
O[NH+]=CC1CNCOC1: N, 853

ON=CC1COC1Cl:

O[NH+]=CC1COC1Cl: N, 845
ON=CC1C[OH+]C1Cl: O, 793

ON=CC1COCS1:

O[NH+]=CC1COCS1: N, 872
ON=CC1COC[SH+]1: S, 834
[OH2+]N=CC1COCS1: O, 786

ON=CC1CSCN1:

ON=CC1CSC[NH2+]1: N, 921
O[NH+]=CC1CSCN1: N, 893
ON=CC1C[SH+]CN1: S, 859